Bond dissociation enthalpy by substituent, calculated (isolated molecules, 298.15 K, from a machine-learned potential, ±2 kJ/mol)

| substituent | molecule | product | bond dissociation enthalpy (kJ/mol) |
| --- | --- | --- | --- |
| ethynyl | C#CCC(O)COS(C)(=O)=O | C#C[CH2] + CS(=O)(=O)OC[CH]O | 307 |
| amino | CS(=O)(=O)OCC(O)CN | CS(=O)(=O)OC[CH]O + [CH2]N | 333 |
| acetyl | CC(=O)CC(O)COS(C)(=O)=O | [CH2]C(C)=O + CS(=O)(=O)OC[CH]O | 334 |
| methoxy | COCC(O)COS(C)(=O)=O | [CH2]OC + CS(=O)(=O)OC[CH]O | 339 |
| tert-butyl | CC(C)(C)CC(O)COS(C)(=O)=O | [CH2]C(C)(C)C + CS(=O)(=O)OC[CH]O | 345 |
| chloro | CS(=O)(=O)OCC(O)CCl | CS(=O)(=O)OC[CH]O + [CH2]Cl | 346 |
| ethyl | CCCC(O)COS(C)(=O)=O | [CH2]CC + CS(=O)(=O)OC[CH]O | 349 |
| H | CC(O)COS(C)(=O)=O | [CH3] + CS(=O)(=O)OC[CH]O | 354 |

| substituent | molecule | product | bond dissociation enthalpy (kJ/mol) |
| --- | --- | --- | --- |
| hydroxy | O=[N+]([O-])c1cccc(NCO)c1 | O=[N+]([O-])c1cc[c]c(NCO)c1 + [H] | 471 |
| cyano | N#CCNc1cccc([N+](=O)[O-])c1 | N#CCNc1[c]ccc([N+](=O)[O-])c1 + [H] | 473 |
| isopropyl | CC(C)CNc1cccc([N+](=O)[O-])c1 | CC(C)CNc1[c]ccc([N+](=O)[O-])c1 + [H] | 474 |
| ethyl | CCCNc1cccc([N+](=O)[O-])c1 | CCCNc1[c]ccc([N+](=O)[O-])c1 + [H] | 474 |
| fluoro | O=[N+]([O-])c1cccc(NCF)c1 | O=[N+]([O-])c1cc[c]c(NCF)c1 + [H] | 475 |
| H | CNc1cccc([N+](=O)[O-])c1 | CNc1[c]ccc([N+](=O)[O-])c1 + [H] | 475 |
| methoxy | COCNc1cccc([N+](=O)[O-])c1 | COCNc1[c]ccc([N+](=O)[O-])c1 + [H] | 476 |
| carbamoyl | NC(=O)CNc1cccc([N+](=O)[O-])c1 | NC(=O)CNc1[c]ccc([N+](=O)[O-])c1 + [H] | 477 |

| substituent | molecule | product | bond dissociation enthalpy (kJ/mol) |
| --- | --- | --- | --- |
| methylsulfonyl | CC(C)(C)CCCCCS(C)(=O)=O | CC(C)(C)CCC[CH]CS(C)(=O)=O + [H] | 405 |
| dimethylamino | CN(C)CCCCCC(C)(C)C | CN(C)C[CH]CCCC(C)(C)C + [H] | 411 |
| aminomethyl | CC(C)(C)CCCCCCN | CC(C)(C)CCC[CH]CCN + [H] | 412 |
| cyclopropyl | CC(C)(C)CCCCCC1CC1 | CC(C)(C)CCC[CH]CC1CC1 + [H] | 414 |
| benzyl | CC(C)(C)CCCCCCc1ccccc1 | CC(C)(C)CCC[CH]CCc1ccccc1 + [H] | 414 |
| acetyl | CC(=O)CCCCCC(C)(C)C | CC(=O)C[CH]CCCC(C)(C)C + [H] | 415 |
| acetamido | CC(=O)NCCCCCC(C)(C)C | CC(=O)NC[CH]CCCC(C)(C)C + [H] | 415 |
| hydroxy | CC(C)(C)CCCCCO | CC(C)(C)CCC[CH]CO + [H] | 416 |